Enthalpies of isomers, calculated (gas phase, 298.15 K)

**C5H7BrO3S (±0.009 eV)**

isomer: enthalpy above the lowest of these (eV)
C[S@](=O)[C@H](O)/C=C\C(=O)Br: 0.085
C[S@](=O)[C@H](O)/C=C/C(=O)Br: 0.000
C[S@](=O)[C@@H](O)/C=C\C(=O)Br: 0.023
C[S@](=O)[C@@H](O)/C=C/C(=O)Br: 0.040

**C10H11F (±0.02 eV)**

(4-fluorophenyl)cyclobutane, Fc1ccc(C2CCC2)cc1: 0.000
C#CC[C@@H]1C=C[C@@H](CF)C=C1: 1.905